**Bond dissociation enthalpies (calculated, isolated molecules, 298.15 K, machine-learned potential, ±1.9 kJ/mol)**

NC(=O)CS(=O)(=O)NCF

bond  radicals formed                bond dissociation enthalpy (kJ/mol)
N-H   [NH]C(=O)CS(=O)(=O)NCF + [H]   478.1
C-F   [CH2]NS(=O)(=O)CC(N)=O + [F]   471.0
N-H   NC(=O)CS(=O)(=O)[N]CF + [H]    450.0
C-N   [NH2] + O=[C]CS(=O)(=O)NCF     423.9
C-H   NC(=O)CS(=O)(=O)N[CH]F + [H]   423.7
C-H   NC(=O)[CH]S(=O)(=O)NCF + [H]   416.7
C-N   [NH]S(=O)(=O)CC(N)=O + [CH2]F  407.8
C-C   N[C]=O + [CH2]S(=O)(=O)NCF     373.5
N-S   NC(=O)C[S](=O)=O + [NH]CF      320.1
C-S   [CH2]C(N)=O + O=[S](=O)NCF     302.2

CC(CS)S(C)(=O)=O

bond  radicals formed             bond dissociation enthalpy (kJ/mol)
C-H   [CH2]S(=O)(=O)C(C)CS + [H]  436.9
C-H   [CH2]C(CS)S(C)(=O)=O + [H]  423.3
C-H   C[C](CS)S(C)(=O)=O + [H]    397.3
C-H   CC([CH]S)S(C)(=O)=O + [H]   381.0
C-C   [CH3] + CS(=O)(=O)[CH]CS    370.9
S-H   CC(C[S])S(C)(=O)=O + [H]    363.2
C-C   C[CH]S(C)(=O)=O + [CH2]S    347.5
C-S   [CH2]C(C)S(C)(=O)=O + [SH]  306.4
C-S   CC(CS)[S](=O)=O + [CH3]     295.2
C-S   C[CH]CS + C[S](=O)=O        290.5

SC1CO1

bond  radicals formed  bond dissociation enthalpy (kJ/mol)
C-H   SC1[CH]O1 + [H]  430.9
C-H   S[C]1CO1 + [H]   414.7
S-H   [S]C1CO1 + [H]   357.8
C-S   [SH] + [CH]1CO1  330.7

C=Cc1cnccc1-c1ccccc1

bond  radicals formed                bond dissociation enthalpy (kJ/mol)
C-C   C=Cc1[c]ccnc1 + [c]1ccccc1     485.2
C-C   [CH]=C + [c]1cnccc1-c1ccccc1   481.3
C-H   C=Cc1cnc[c]c1-c1ccccc1 + [H]   473.9
C-H   C=Cc1cnccc1-c1[c]cccc1 + [H]   472.7
C-H   C=Cc1cnccc1-c1cc[c]cc1 + [H]   472.6
C-H   C=Cc1cnccc1-c1c[c]ccc1 + [H]   471.6
C-H   [CH]=Cc1cnccc1-c1ccccc1 + [H]  468.8
C-H   C=Cc1cn[c]cc1-c1ccccc1 + [H]   450.6
C-H   C=Cc1[c]nccc1-c1ccccc1 + [H]   445.3
C-H   C=[C]c1cnccc1-c1ccccc1 + [H]   428.6

COc1cccc(CCCc2ccccc2)c1

bond  radicals formed                     bond dissociation enthalpy (kJ/mol)
C-H   COc1cc[c]c(CCCc2ccccc2)c1 + [H]     474.1
C-H   COc1[c]ccc(CCCc2ccccc2)c1 + [H]     473.0
C-H   COc1cccc(CCCc2cc[c]cc2)c1 + [H]     472.2
C-H   COc1[c]c(CCCc2ccccc2)ccc1 + [H]     470.3
C-H   COc1c[c]cc(CCCc2ccccc2)c1 + [H]     470.2
C-H   COc1cccc(CCCc2c[c]ccc2)c1 + [H]     470.1
C-H   COc1cccc(CCCc2[c]cccc2)c1 + [H]     468.6
C-C   [CH2]CCc1cccc(OC)c1 + [c]1ccccc1    434.8
C-C   COc1c[c]ccc1 + [CH2]CCc1ccccc1      434.4
C-O   C[O] + [c]1cccc(CCCc2ccccc2)c1      426.8
C-H   COc1cccc(C[CH]Cc2ccccc2)c1 + [H]    412.8
C-H   [CH2]Oc1cccc(CCCc2ccccc2)c1 + [H]   408.6
C-H   COc1cccc(CC[CH]c2ccccc2)c1 + [H]    371.9
C-H   COc1cccc([CH]CCc2ccccc2)c1 + [H]    370.7
C-C   [CH2]Cc1cccc(OC)c1 + [CH2]c1ccccc1  330.0
C-C   [CH2]c1cccc(OC)c1 + [CH2]Cc1ccccc1  329.9
C-O   [CH3] + [O]c1cccc(CCCc2ccccc2)c1    271.4

NCNS(=O)(=O)CCl

bond  radicals formed             bond dissociation enthalpy (kJ/mol)
N-H   NC[N]S(=O)(=O)CCl + [H]     432.7
N-H   [NH]CNS(=O)(=O)CCl + [H]    431.2
C-H   NCNS(=O)(=O)[CH]Cl + [H]    410.3
C-H   N[CH]NS(=O)(=O)CCl + [H]    398.5
C-N   [CH2]N + [NH]S(=O)(=O)CCl   366.6
C-N   [NH2] + [CH2]NS(=O)(=O)CCl  356.3
C-Cl  [CH2]S(=O)(=O)NCN + [Cl]    350.1
N-S   [NH]CN + O=[S](=O)CCl       323.9
C-S   NCN[S](=O)=O + [CH2]Cl      286.0

C=CCC1CC1

bond  radicals formed      bond dissociation enthalpy (kJ/mol)
C-H   [CH]=CCC1CC1 + [H]   464.9
C-H   C=CCC1[CH]C1 + [H]   455.3
C-H   C=[C]CC1CC1 + [H]    450.8
C-H   C=CC[C]1CC1 + [H]    446.6
C-C   [CH]=C + [CH2]C1CC1  408.0
C-C   [CH2]C=C + [CH]1CC1  350.6
C-H   C=C[CH]C1CC1 + [H]   349.6

C=CC(C#N)SC#N

bond  radicals formed         bond dissociation enthalpy (kJ/mol)
C-H   [CH]=CC(C#N)SC#N + [H]  471.6
C-H   C=[C]C(C#N)SC#N + [H]   464.5
C-S   C=CC([S])C#N + [C]#N    417.9
C-C   C=C[CH]SC#N + [C]#N     410.3
C-C   [CH]=C + N#C[CH]SC#N    374.9
C-H   C=C[C](C#N)SC#N + [H]   334.2
C-S   C=C[CH]C#N + N#C[S]     192.1